Binding of pairs of molecules, computed (gas phase, best geometry found, against the relaxed molecules far apart, ±0.1 kcal/mol):

pair: energy gained on contact (kcal/mol)
- c1cnc[nH]1 with Fc1ccccc1: 4.5
- BrC1=NNCC1 with CCO: 8.3
- c1ccncc1 with N#Cc1ccccc1: 4.9
- NS(=O)(=O)CBr with Fc1ccccc1: 5.7
- N#C[C@@H](F)CCl with N#Cc1ccccc1: 6.7
- CC(O)O with CC: 2.0
- C[O-] with c1ccccc1: 13.0
- CN(C)C with CCl: 4.0
- OCCSCBr with O=c1cc[nH]c(=O)[nH]1: 8.1
- CC(=O)OCBr with CCl: 6.5
- Fc1ccccc1 with c1ccc2ccccc2c1: 5.1
- C[C@@H](F)C(=O)O with F: 9.2